Electron affinities of radicals, computed (gas phase, 298.15 K, ±0.017 eV)

radical: anion, electron affinity (eV)
- Fc1ccc(C[S])cc1: Fc1ccc(C[S-])cc1, 2.331
- FCC[S]: FCC[S-], 2.344
- OB(O)C[S]: OB(O)C[S-], 2.387
- FC(F)(F)OC[S]: FC(F)(F)OC[S-], 2.716
- [O]B(O)CS: [O-]B(O)CS, 3.408